Electron affinities of radicals (calculated, gas phase, 298.15 K, ±0.02 eV):

radical	anion	electron affinity (eV)
O=C([N]C(Cl)Cl)c1ccccc1	O=C([N-]C(Cl)Cl)c1ccccc1	3.862